# Calculated geometry of O=C[C@@H]1C[C@@H]1[C@@H]1CO1, C6H8O2 (gas phase, Å, at the energy minimum)

16
O=C[C@@H]1C[C@@H]1[C@@H]1CO1
O 2.847 -0.946 -1.361
O -0.424 1.631 -0.586
H 1.273 0.282 -1.627
C -0.108 1.057 0.682
C 0.864 -1.251 -0.108
H 0.688 1.576 1.206
H -1.168 -2.161 -0.101
H -0.185 -0.814 1.767
C -0.635 -1.255 -0.342
C -1.369 1.768 0.479
H -2.275 1.190 0.355
C -0.075 -0.432 0.761
H -1.485 2.776 0.855
H 1.310 -2.124 0.343
H -0.979 -0.718 -1.215
C 1.721 -0.581 -1.107

Rotational constants (GHz): 4.104, 1.421, 1.211